## Tautomeric equilibria (calculated, gas phase, 298.15 K, from a machine-learned potential, ±0.02 eV)

tautomer A	tautomer B	ΔH (A to B) (eV)	ΔG (A to B) (eV)
COC(O)=C1CCN(C)CC1	COC(=O)C1CCN(C)CC1	-1.066	-1.044
COC(O)=C1CCN(CO)CC1	COC(=O)C1CCN(CO)CC1	-1.202	-1.183
COC(O)=C1CCN(Cl)CC1	COC(=O)C1CCN(Cl)CC1	-1.190	-1.170
COC(O)=C1CCN(F)CC1	COC(=O)C1CCN(F)CC1	-1.176	-1.140
COC(O)=C1CCN(N(C)C)CC1	COC(=O)C1CCN(N(C)C)CC1	-1.204	-1.183
COC(O)=C1CCN(O)CC1	COC(=O)C1CCN(O)CC1	-1.204	-1.182